Computed bond strengths (gas phase, 298.15 K, ±0.03 eV)

CC(C)(C)CC(O)C(O)C1CO1

bond: radicals formed | bond dissociation enthalpy (eV)
C-C: CC(C)(C)C[CH]O + O[CH]C1CO1 | 3.527
C-C: [CH2]C(C)(C)C + O[CH]C(O)C1CO1 | 3.718
C-C: C[C](C)C (tert-butyl radical) + [CH2]C(O)C(O)C1CO1 | 3.725
C-C: [CH3] (methyl radical) + C[C](C)CC(O)C(O)C1CO1 | 3.733
C-H: CC(C)(C)C[C](O)C(O)C1CO1 + [H] (hydrogen atom) | 4.017
C-C: CC(C)(C)CC(O)[CH]O + [CH]1CO1 | 4.059
C-H: CC(C)(C)CC(O)[C](O)C1CO1 + [H] (hydrogen atom) | 4.061
C-O: CC(C)(C)CC(O)[CH]C1CO1 + [OH] (hydroxyl radical) | 4.117
C-O: CC(C)(C)C[CH]C(O)C1CO1 + [OH] (hydroxyl radical) | 4.177
C-H: CC(C)(C)[CH]C(O)C(O)C1CO1 + [H] (hydrogen atom) | 4.305
C-H: [CH2]C(C)(C)CC(O)C(O)C1CO1 + [H] (hydrogen atom) | 4.432
C-H: CC(C)(C)CC(O)C(O)[C]1CO1 + [H] (hydrogen atom) | 4.478
C-H: CC(C)(C)CC(O)C(O)C1[CH]O1 + [H] (hydrogen atom) | 4.550
O-H: CC(C)(C)CC([O])C(O)C1CO1 + [H] (hydrogen atom) | 4.598
O-H: CC(C)(C)CC(O)C([O])C1CO1 + [H] (hydrogen atom) | 4.736

CC(C)(C)c1cc(O)c(Br)o1

C-C: [CH3] (methyl radical) + C[C](C)c1cc(O)c(Br)o1 | 3.138
O-H: CC(C)(C)c1cc([O])c(Br)o1 + [H] (hydrogen atom) | 3.424
C-Br: CC(C)(C)c1cc(O)[c]o1 + [Br] (bromine atom) | 3.840
C-H: [CH2]C(C)(C)c1cc(O)c(Br)o1 + [H] (hydrogen atom) | 4.460
C-C: C[C](C)C (tert-butyl radical) + Oc1c[c]oc1Br | 4.797
C-O: CC(C)(C)c1c[c]c(Br)o1 + [OH] (hydroxyl radical) | 5.009
C-H: CC(C)(C)c1[c]c(O)c(Br)o1 + [H] (hydrogen atom) | 5.231

c1ccc(-c2cccc(OCC3CC3)c2)cc1

C-O: [O]c1cccc(-c2ccccc2)c1 + [CH2]C1CC1 | 2.808
C-H: [CH](Oc1cccc(-c2ccccc2)c1)C1CC1 + [H] (hydrogen atom) | 4.101
C-C: [CH2]Oc1cccc(-c2ccccc2)c1 + [CH]1CC1 | 4.212
C-O: [c]1cccc(-c2ccccc2)c1 + [O]CC1CC1 | 4.400
C-H: c1ccc(-c2cccc(OC[C]3CC3)c2)cc1 + [H] (hydrogen atom) | 4.672
C-H: [CH]1CC1COc1cccc(-c2ccccc2)c1 + [H] (hydrogen atom) | 4.730
C-H: [c]1ccccc1-c1cccc(OCC2CC2)c1 + [H] (hydrogen atom) | 4.869
C-H: [c]1c(OCC2CC2)cccc1-c1ccccc1 + [H] (hydrogen atom) | 4.870
C-H: [c]1cc(OCC2CC2)cc(-c2ccccc2)c1 + [H] (hydrogen atom) | 4.874
C-H: [c]1cccc(-c2cccc(OCC3CC3)c2)c1 + [H] (hydrogen atom) | 4.878
C-H: [c]1ccc(-c2ccccc2)cc1OCC1CC1 + [H] (hydrogen atom) | 4.892
C-H: [c]1ccc(-c2cccc(OCC3CC3)c2)cc1 + [H] (hydrogen atom) | 4.897
C-H: [c]1ccc(OCC2CC2)cc1-c1ccccc1 + [H] (hydrogen atom) | 4.921
C-C: [c]1ccccc1 (phenyl radical) + [c]1cccc(OCC2CC2)c1 | 5.106

O=C(CCc1ccccc1)NCc1ccncc1

C-C: [CH2]C(=O)NCc1ccncc1 + [CH2]c1ccccc1 (benzyl radical) | 3.353
C-H: O=C(CCc1ccccc1)N[CH]c1ccncc1 + [H] (hydrogen atom) | 3.590
C-N: [NH]C(=O)CCc1ccccc1 + [CH2]c1ccncc1 | 3.763
C-H: O=C(C[CH]c1ccccc1)NCc1ccncc1 + [H] (hydrogen atom) | 3.821
C-C: O=[C]NCc1ccncc1 + [CH2]Cc1ccccc1 | 3.990
C-H: O=C([CH]Cc1ccccc1)NCc1ccncc1 + [H] (hydrogen atom) | 4.192
C-C: [CH2]NC(=O)CCc1ccccc1 + [c]1ccncc1 | 4.237
C-N: O=[C]CCc1ccccc1 + [NH]Cc1ccncc1 | 4.310
C-C: [CH2]CC(=O)NCc1ccncc1 + [c]1ccccc1 (phenyl radical) | 4.600
C-H: O=C(CCc1ccccc1)NCc1c[c]ncc1 + [H] (hydrogen atom) | 4.632
N-H: O=C(CCc1ccccc1)[N]Cc1ccncc1 + [H] (hydrogen atom) | 4.695
C-H: O=C(CCc1[c]cccc1)NCc1ccncc1 + [H] (hydrogen atom) | 4.863
C-H: O=C(CCc1cc[c]cc1)NCc1ccncc1 + [H] (hydrogen atom) | 4.884
C-H: O=C(CCc1c[c]ccc1)NCc1ccncc1 + [H] (hydrogen atom) | 4.889
C-H: O=C(CCc1ccccc1)NCc1[c]cncc1 + [H] (hydrogen atom) | 4.963